Isomers, computed (isolated molecules, 298.15 K)

C9H13O5P (±0.7 kcal/mol)

isomer: ΔH relative to the lowest isomer listed (kcal/mol)
- Cc1ccc([C@@H](CO)OP(=O)(O)O)cc1: 0.0
- Cc1ccc([C@@H](O)COP(=O)(O)O)cc1: 0.2
- O=P(O)(O)OC[C@@H](O)Cc1ccccc1: 0.4
- O=P(O)(O)O[C@@H](CO)Cc1ccccc1: 0.9

C6H12BrN (±0.18 kcal/mol)

- CC(C)C/N=C/CBr: 0.0
- CC(C)C/N=C\CBr: 3.6

C10H12Cl2N5O2PS (±0.3 kcal/mol)

- OCc1[nH]ncc1S[C@@H](Cl)C[P@@](CCl)c1ncnc(O)n1: 0.0
- OCc1[nH]ncc1S[C@@H](Cl)C[P@](CCl)c1ncnc(O)n1: 0.8

C11H21NSi2 (±0.6 kcal/mol)

- C[Si](C)(C)C[Si](C)(C)c1cccnc1: 0.0
- C[Si](C)(C)C[Si](C)(C)c1ccncc1: 0.5
- C[Si](C)(C)c1ccncc1[Si](C)(C)C: 7.3